## Computed electron affinities of radicals (isolated molecules, 298.15 K, machine-learned potential, ±1.9 kJ/mol)

radical: anion | electron affinity (kJ/mol)
- [NH]CC(=N)C1CCC1: N=C(C[NH-])C1CCC1 | 121.4
- [NH]CC(=N)CO: N=C(C[NH-])CO | 144.4
- [NH]C(=N)CC(F)(F)F: N=C([NH-])CC(F)(F)F | 241.1
- N=C(CN)C[O]: N=C(CN)C[O-] | 243.3
- N=C([CH]C(N)=O)CO: N=C([CH-]C(N)=O)CO | 248.6
- N=C(C[O])CCCl: N=C(C[O-])CCCl | 257.4
- N=C(C[O])CC(N)=O: N=C(C[O-])CC(N)=O | 277.5
- [NH]C(=O)CC(=N)CO: N=C(CO)CC([NH-])=O | 344.1
- N=C(CF)B([O])O: N=C(CF)B([O-])O | 347.6